# Calculated conformers (gas phase, atoms numbered as in the SMILES, hydrogens last, ±0.4 kJ/mol)

## C=C/C=C(/N)C(C)=O

| conformer | shape | ΔE (kJ/mol) |
| --- | --- | --- |
| 1 | C1-C2-C3-C4 -179°; C3-C4-N5-H13 27°; C3-C4-C6-C7 12° | 0.00 |
| 2 | C1-C2-C3-C4 180°; C3-C4-N5-H13 -13°; C3-C4-C6-C7 -156° | 8.43 |
| 3 | C1-C2-C3-C4 -42°; C3-C4-N5-H13 -162°; C3-C4-C6-C7 -29° | 15.81 |
| 4 | C1-C2-C3-C4 -51°; C3-C4-N5-H13 157°; C3-C4-C6-C7 -5° | 20.80 |

## CSc1c(F)cc(S)cc1C(=O)C(=O)NN

| conformer | shape | ΔE (kJ/mol) |
| --- | --- | --- |
| 1 | C1-S2-C3-C4 -70°; C6-C7-S8-H21 -180°; C9-C10-C11-O12 -48°; C10-C11-C13-O14 -22°; C11-C13-N15-N16 170° | 0.00 |
| 2 | C1-S2-C3-C4 -70°; C6-C7-S8-H21 0°; C9-C10-C11-O12 -49°; C10-C11-C13-O14 -21°; C11-C13-N15-N16 170° | 0.82 |
| 3 | C1-S2-C3-C4 -64°; C6-C7-S8-H21 178°; C9-C10-C11-O12 47°; C10-C11-C13-O14 17°; C11-C13-N15-N16 -172° | 8.03 |